Calculated bond dissociation enthalpies (isolated molecules, 298.15 K, ±2 kJ/mol):

CC(=O)C1COC(=O)C1CF:

{"bond": "C-C", "radicals_formed": "acetyl radical, C[C]=O + O=C1OC[CH]C1CF", "bond_dissociation_enthalpy_kj_per_mol": 343.8}
{"bond": "C-C", "radicals_formed": "methyl radical, [CH3] + O=[C]C1COC(=O)C1CF", "bond_dissociation_enthalpy_kj_per_mol": 361.6}
{"bond": "C-C", "radicals_formed": "CC(=O)C1[CH]C(=O)OC1 + [CH2]F", "bond_dissociation_enthalpy_kj_per_mol": 366.0}
{"bond": "C-H", "radicals_formed": "CC(=O)[C]1COC(=O)C1CF + hydrogen atom, [H]", "bond_dissociation_enthalpy_kj_per_mol": 377.9}
{"bond": "C-H", "radicals_formed": "CC(=O)C1COC(=O)[C]1CF + hydrogen atom, [H]", "bond_dissociation_enthalpy_kj_per_mol": 393.6}
{"bond": "C-H", "radicals_formed": "[CH2]C(=O)C1COC(=O)C1CF + hydrogen atom, [H]", "bond_dissociation_enthalpy_kj_per_mol": 402.3}
{"bond": "C-H", "radicals_formed": "CC(=O)C1[CH]OC(=O)C1CF + hydrogen atom, [H]", "bond_dissociation_enthalpy_kj_per_mol": 405.4}
{"bond": "C-H", "radicals_formed": "CC(=O)C1COC(=O)C1[CH]F + hydrogen atom, [H]", "bond_dissociation_enthalpy_kj_per_mol": 420.3}
{"bond": "C-F", "radicals_formed": "[CH2]C1C(=O)OCC1C(C)=O + fluorine atom, [F]", "bond_dissociation_enthalpy_kj_per_mol": 474.7}

CC(=O)C1COC(=O)C1F:

{"bond": "C-C", "radicals_formed": "acetyl radical, C[C]=O + O=C1OC[CH]C1F", "bond_dissociation_enthalpy_kj_per_mol": 342.3}
{"bond": "C-C", "radicals_formed": "methyl radical, [CH3] + O=[C]C1COC(=O)C1F", "bond_dissociation_enthalpy_kj_per_mol": 366.5}
{"bond": "C-H", "radicals_formed": "CC(=O)[C]1COC(=O)C1F + hydrogen atom, [H]", "bond_dissociation_enthalpy_kj_per_mol": 386.0}
{"bond": "C-H", "radicals_formed": "CC(=O)C1COC(=O)[C]1F + hydrogen atom, [H]", "bond_dissociation_enthalpy_kj_per_mol": 392.7}
{"bond": "C-H", "radicals_formed": "[CH2]C(=O)C1COC(=O)C1F + hydrogen atom, [H]", "bond_dissociation_enthalpy_kj_per_mol": 401.9}
{"bond": "C-H", "radicals_formed": "CC(=O)C1[CH]OC(=O)C1F + hydrogen atom, [H]", "bond_dissociation_enthalpy_kj_per_mol": 411.7}
{"bond": "C-F", "radicals_formed": "CC(=O)C1[CH]C(=O)OC1 + fluorine atom, [F]", "bond_dissociation_enthalpy_kj_per_mol": 433.7}